Computed geometry and vibrations (isolated molecules, Å, at the energy minimum)

**O/C=C/c1ccc(Cl)cc1, C8H7ClO**

Frequencies (harmonic, cm-1): 42, 104, 124, 199, 282, 314, 356, 413, 425, 450, 499, 521, 643, 708, 723, 815, 835, 854, 871, 956, 964, 978, 1033, 1117, 1124, 1132, 1200, 1211, 1276, 1307, 1333, 1343, 1407, 1439, 1533, 1612, 1646, 1711, 3141, 3181, 3190, 3212, 3213, 3216, 3819
Zero-point energy: 80.7 kcal/mol
Entropy at 298.15 K (vibrations below 60 cm^-1 counted as 60): 395.9 J/(mol K)
Rotational constants (GHz): 4.892, 0.451, 0.414

17
C8H7ClO
C 0.084 -0.257 -0.077
C 1.186 2.190 0.706
C -0.633 0.936 -0.226
H 1.951 -1.090 0.575
H 2.927 1.073 1.260
C -0.457 -1.564 -0.458
C 1.930 1.029 0.848
H -0.654 3.068 0.050
O -2.274 -3.031 -0.995
H -1.557 -3.660 -1.115
H -1.618 0.925 -0.671
C -1.754 -1.829 -0.639
Cl 1.865 3.707 1.190
C 1.374 -0.183 0.457
H 0.260 -2.372 -0.568
C -0.095 2.152 0.169
H -2.533 -1.093 -0.506

**O/C=C\c1ccc(Cl)cc1, C8H7ClO**

Frequencies (harmonic, cm-1): 56, 95, 148, 223, 283, 339, 372, 411, 457, 502, 580, 600, 641, 714, 754, 761, 828, 850, 872, 956, 972, 990, 1034, 1058, 1121, 1123, 1198, 1224, 1228, 1300, 1331, 1367, 1425, 1446, 1532, 1607, 1644, 1699, 3176, 3186, 3191, 3212, 3213, 3223, 3779
Zero-point energy: 81.1 kcal/mol
Entropy at 298.15 K (vibrations below 60 cm^-1 counted as 60): 391.3 J/(mol K)
Rotational constants (GHz): 3.474, 0.541, 0.485

17
C8H7ClO
H 0.064 1.640 2.459
H -2.085 0.144 -3.166
C 1.620 -1.066 1.138
H 2.447 -1.729 1.346
C -0.239 -0.385 -0.270
C -0.507 0.649 0.634
C 1.343 -0.015 2.004
H -1.261 -1.614 -1.774
C -1.050 -0.597 -1.477
Cl 2.328 0.216 3.408
H -1.367 1.288 0.480
C -1.499 0.370 -2.288
H 1.048 -2.057 -0.666
H -0.666 1.854 -1.442
C 0.280 0.843 1.764
O -1.286 1.703 -2.164
C 0.829 -1.244 0.013

**COc1cscc1C(C)(C)C, C9H14OS**

Frequencies (harmonic, cm-1): 67, 97, 141, 167, 216, 235, 248, 275, 292, 294, 320, 332, 347, 398, 410, 521, 530, 555, 584, 658, 742, 744, 801, 848, 889, 910, 949, 956, 966, 1041, 1052, 1058, 1116, 1184, 1184, 1216, 1242, 1247, 1262, 1297, 1396, 1397, 1420, 1426, 1463, 1484, 1498, 1498, 1501, 1502, 1513, 1515, 1518, 1533, 1600, 3020, 3027, 3030, 3034, 3087, 3100, 3102, 3107, 3109, 3136, 3138, 3157, 3255, 3267
Zero-point energy: 133.3 kcal/mol
Entropy at 298.15 K (vibrations below 60 cm^-1 counted as 60): 441.5 J/(mol K)
Rotational constants (GHz): 1.198, 0.880, 0.572

25
C9H14OS
H 1.051 -0.861 -2.126
H 2.913 0.439 0.836
H 1.849 2.330 -0.141
O -1.845 -0.334 0.042
H -0.225 -1.543 1.358
H -0.257 -1.636 -1.223
H 2.894 0.355 -0.933
C 0.306 0.775 -0.041
C -1.647 2.087 -0.083
H -3.570 0.408 0.916
H -3.672 -1.171 0.100
C -3.250 -0.173 0.049
H 1.430 -2.164 1.351
C 1.128 -0.496 0.012
C -1.132 0.821 -0.025
H 1.060 -0.645 2.176
S -0.394 3.254 -0.159
H -2.677 2.393 -0.088
H -3.588 0.324 -0.863
H 3.192 -1.099 0.019
H 1.381 -2.299 -1.153
C 2.620 -0.172 -0.019
C 0.812 2.042 -0.112
C 0.823 -1.259 1.306
C 0.799 -1.377 -1.199

**CC(=O)O[C@@H](CCC#N)c1ccc(C)cc1, C13H15NO2**

Frequencies (harmonic, cm-1): 24, 29, 40, 58, 75, 99, 116, 126, 145, 166, 237, 239, 274, 292, 347, 359, 370, 412, 445, 495, 527, 541, 605, 621, 644, 669, 728, 775, 806, 828, 848, 859, 915, 917, 968, 970, 991, 1006, 1018, 1037, 1045, 1065, 1067, 1077, 1111, 1135, 1202, 1207, 1221, 1245, 1267, 1274, 1322, 1338, 1348, 1368, 1392, 1397, 1416, 1419, 1442, 1478, 1483, 1488, 1489, 1497, 1502, 1558, 1623, 1667, 1799, 2295, 3040, 3061, 3061, 3064, 3080, 3107, 3109, 3121, 3129, 3139, 3163, 3174, 3180, 3182, 3204
Zero-point energy: 159.6 kcal/mol
Entropy at 298.15 K (vibrations below 60 cm^-1 counted as 60): 542.0 J/(mol K)
Rotational constants (GHz): 0.981, 0.301, 0.286

31
C13H15NO2
C 1.049 -0.170 3.029
C -0.494 -0.050 1.241
C -0.736 -1.261 -2.901
H -0.662 -2.762 -4.435
H -0.728 3.380 0.639
C -0.196 2.430 0.630
H -1.022 1.632 2.464
H 1.361 -0.830 -2.981
H 2.635 -0.313 4.427
H -1.822 -1.475 -4.743
C 1.133 2.672 1.195
H -1.113 -0.698 1.861
H 2.941 0.765 3.040
C 0.479 -0.857 -2.353
C -1.001 1.384 1.404
C -1.855 -1.284 -2.068
C -0.539 -0.510 -0.192
C 2.508 -0.183 3.359
H -0.094 -1.178 -4.950
H -0.078 2.131 -0.412
C 0.582 -0.485 -1.017
H -2.811 -1.598 -2.468
C -0.835 -1.689 -4.337
H 1.536 -0.179 -0.612
O 0.142 -0.159 3.820
H -2.028 1.411 1.037
C -1.759 -0.916 -0.732
H 3.007 -0.981 2.814
H -2.640 -0.948 -0.103
O 0.864 -0.153 1.690
N 2.174 2.877 1.654

**C=C(C)[C@@H]1CCC=C[C@H]1C(F)(F)F, C10H13F3**

Frequencies (harmonic, cm-1): 39, 68, 84, 133, 145, 184, 214, 235, 272, 297, 352, 370, 414, 471, 505, 522, 542, 577, 588, 655, 723, 733, 736, 827, 870, 896, 917, 936, 975, 990, 1006, 1014, 1050, 1062, 1072, 1102, 1106, 1148, 1188, 1210, 1226, 1260, 1285, 1303, 1317, 1322, 1358, 1380, 1382, 1394, 1419, 1432, 1459, 1484, 1494, 1499, 1504, 1702, 1709, 3022, 3029, 3034, 3036, 3048, 3068, 3091, 3097, 3129, 3142, 3165, 3192, 3231
Zero-point energy: 133.6 kcal/mol
Entropy at 298.15 K (vibrations below 60 cm^-1 counted as 60): 459.4 J/(mol K)
Rotational constants (GHz): 0.898, 0.830, 0.528

26
C10H13F3
H -2.994 0.272 -0.603
H -3.302 -1.537 -0.831
C 1.371 1.625 -1.393
H 0.015 0.262 -2.381
H -1.538 -3.088 -0.744
C 1.587 1.131 1.043
H 2.060 1.321 1.996
C -2.601 -0.735 -0.645
C -1.302 -0.979 -0.463
H 0.034 -2.472 -1.256
H 0.714 2.462 -1.647
H 1.016 -0.926 1.041
F 0.483 0.108 3.369
F -1.047 1.223 2.340
C -0.336 0.162 -0.258
H 2.173 1.633 -2.133
H 2.697 2.613 0.089
H -0.322 -2.660 0.455
H 1.307 -0.520 -1.480
H -0.919 1.084 -0.176
C -0.752 -2.375 -0.506
C -0.297 0.117 2.276
C 0.531 0.054 1.008
C 1.946 1.841 -0.027
C 0.601 0.314 -1.464
F -1.122 -0.930 2.391

**C#C/C=C/O[C@@H](C=C)c1ccc(Cl)cc1, C13H11ClO**

Frequencies (harmonic, cm-1): 31, 37, 69, 83, 120, 135, 148, 161, 193, 249, 291, 314, 346, 383, 414, 437, 471, 490, 517, 567, 588, 615, 636, 651, 665, 724, 745, 808, 834, 844, 860, 958, 960, 963, 982, 987, 1006, 1025, 1036, 1060, 1097, 1120, 1122, 1194, 1217, 1230, 1303, 1314, 1317, 1328, 1340, 1362, 1380, 1439, 1454, 1531, 1624, 1648, 1672, 1694, 2161, 3003, 3153, 3172, 3172, 3197, 3205, 3211, 3213, 3214, 3247, 3464
Zero-point energy: 124.7 kcal/mol
Entropy at 298.15 K (vibrations below 60 cm^-1 counted as 60): 506.8 J/(mol K)
Rotational constants (GHz): 0.656, 0.335, 0.246

26
C13H11ClO
C -0.223 -3.712 -0.982
C -0.790 0.511 -1.003
H -2.247 1.717 -2.095
C -0.353 -2.295 -0.947
H 3.487 1.185 0.732
H -2.442 -2.324 -0.607
C 0.639 0.702 2.511
C -1.554 -1.726 -0.756
C -0.084 -4.911 -1.020
H 0.305 0.644 3.536
H -1.708 3.879 -1.131
H 0.546 -1.709 -1.060
O -1.849 -0.410 -0.722
C -0.255 0.550 1.459
C 0.185 0.621 0.140
H -0.260 0.152 -1.893
C -1.472 1.806 -1.344
Cl 3.098 1.131 3.540
H -0.414 3.105 -0.060
C 2.440 1.009 0.926
H 0.033 -5.965 -1.052
C -1.181 2.991 -0.814
C 1.980 0.934 2.233
C 1.534 0.848 -0.115
H -1.301 0.369 1.662
H 1.885 0.900 -1.138